**Proton affinities, calculated (gas phase, 298.15 K, from a machine-learned potential, ±0.4 kcal/mol)**

C=CCOC=CN

ion formed      atom  proton affinity (kcal/mol)
C=CCOC=C[NH3+]  N     218.1

C=CCOC=CN(C)C

ion formed         atom  proton affinity (kcal/mol)
C=CCOC=C[NH+](C)C  N     232.9
C=CC[OH+]C=CN(C)C  O     202.9

C=CCOC=CO

ion formed      atom  proton affinity (kcal/mol)
C=CC[OH+]C=CO   O     194.2
C=CCOC=C[OH2+]  O     185.3

C=COCBr

ion formed   atom  proton affinity (kcal/mol)
C=C[OH+]CBr  O     174.6

C=COCC#CC

ion formed     atom  proton affinity (kcal/mol)
C=C[OH+]CC#CC  O     187.5

C=COCC#N

ion formed    atom  proton affinity (kcal/mol)
C=COCC#[NH+]  N     183.5
C=C[OH+]CC#N  O     168.3

C=COCC(=O)O

ion formed        atom  proton affinity (kcal/mol)
C=COCC(O)=[OH+]   O     193.5
C=C[OH+]CC(=O)O   O     187.2
C=COCC(=O)[OH2+]  O     173.0

C=COCC(=O)OC

ion formed        atom  proton affinity (kcal/mol)
C=COCC(=[OH+])OC  O     200.8
C=C[OH+]CC(=O)OC  O     191.9
C=COCC(=O)[OH+]C  O     181.6